# Torsional energies (computed, gas phase, the rest relaxed at each angle, atoms numbered as in the SMILES, hydrogens last, machine-learned potential, ±0.004 eV)

## O[C@@H](Cl)c1ccncc1

| O1-C2-C4-C5 angle (degrees) | relative energy (eV) |
| --- | --- |
| 0 | 0.004 |
| 30 | 0.029 |
| 60 | 0.065 |
| 90 | 0.060 |
| 120 | 0.024 |
| 150 | 0.002 |
| 180 | 0.005 |
| 210 | 0.034 |
| 240 | 0.065 |
| 270 | 0.063 |
| 300 | 0.026 |
| 330 | 0.001 |

## C=CC(=C)[Si](C)(C)C

| C1-C2-C3-C4 angle (degrees) | relative energy (eV) |
| --- | --- |
| 0 | 0.133 |
| 30 | 0.087 |
| 60 | 0.088 |
| 90 | 0.141 |
| 120 | 0.139 |
| 150 | 0.054 |
| 180 | 0.000 |
| 210 | 0.054 |
| 240 | 0.139 |
| 270 | 0.141 |
| 300 | 0.088 |
| 330 | 0.087 |

## CS/C(C)=N/O

| C1-S2-C3-C4 angle (degrees) | relative energy (eV) |
| --- | --- |
| 0 | 0.222 |
| 30 | 0.197 |
| 60 | 0.184 |
| 90 | 0.244 |
| 120 | 0.213 |
| 150 | 0.081 |
| 180 | 0.000 |
| 210 | 0.081 |
| 240 | 0.213 |
| 270 | 0.244 |
| 300 | 0.184 |
| 330 | 0.197 |